**Bond lengths and angles, computed (gas phase, atoms numbered as in the SMILES, hydrogens last)**

Nc1nc[nH]c1/N=N/[C@@H]1CCCCNC1

bond: length (Å)
N1-C2: 1.373
C2:N3: 1.365
N3:C4: 1.321
C4:N5: 1.345
N5:C6: 1.385
C6-N7: 1.368
N7=N8: 1.260
N8-C9: 1.465
C9-C10: 1.531
C10-C11: 1.529
C11-C12: 1.527
C12-C13: 1.527
C13-N14: 1.455
N14-C15: 1.452
C6:C2: 1.384
C15-C9: 1.531
N1-H16: 1.006
N1-H17: 1.006
C4-H18: 1.076
N5-H19: 1.004
C9-H20: 1.094
C10-H21: 1.091
C10-H22: 1.093
C11-H23: 1.094
C11-H24: 1.091
C12-H25: 1.093
C12-H26: 1.094
C13-H27: 1.093
C13-H28: 1.092
N14-H29: 1.011
C15-H30: 1.092
C15-H31: 1.091

angle: value (degrees)
N1-C2-N3: 121.3
N1-C2-C6: 128.3
N3-C2-C6: 110.3
C2-N3-C4: 105.1
N3-C4-N5: 112.7
C4-N5-C6: 106.7
N5-C6-N7: 126.2
N5-C6-C2: 105.1
N7-C6-C2: 128.7
C6-N7-N8: 114.4
N7-N8-C9: 112.8
N8-C9-C10: 106.8
N8-C9-C15: 108.0
C10-C9-C15: 115.1

Nc1ncc(C#C[C@@]2(OC(F)(F)F)OCS[C@@H](CCO)[C@@H]2O)s1

bond: length (Å)
N1-C2: 1.371
C2:N3: 1.303
N3:C4: 1.368
C4:C5: 1.366
C5-C6: 1.409
C6#C7: 1.207
C7-C8: 1.459
C8-O9: 1.458
O9-C10: 1.352
C10-F11: 1.326
C10-F12: 1.330
C10-F13: 1.326
C8-O14: 1.388
O14-C15: 1.420
C15-S16: 1.793
S16-C17: 1.816
C17-C18: 1.524
C18-C19: 1.519
C19-O20: 1.420
C17-C21: 1.528
C21-O22: 1.409
C5:S23: 1.739
S23:C2: 1.735
C21-C8: 1.548
N1-H24: 1.005
N1-H25: 1.007
C4-H26: 1.078
C15-H27: 1.089
C15-H28: 1.085
C17-H29: 1.092
C18-H30: 1.091
C18-H31: 1.094
C19-H32: 1.089
C19-H33: 1.093
O20-H34: 0.959
C21-H35: 1.090
O22-H36: 0.962

angle: value (degrees)
N1-C2-N3: 123.1
N1-C2-S23: 121.2
N3-C2-S23: 115.6
C2-N3-C4: 110.1
N3-C4-C5: 116.6
C4-C5-C6: 128.6
C4-C5-S23: 109.1
C6-C5-S23: 122.4
C5-C6-C7: 179.2
C6-C7-C8: 177.2
C7-C8-O9: 112.6
C7-C8-O14: 107.2
C7-C8-C21: 110.0
O9-C8-O14: 110.2

Nc1ncc(C#C[C@@]2(OC(F)(F)F)OCS[C@@H](CCO)[C@H]2O)s1

bond: length (Å)
N1-C2: 1.370
C2:N3: 1.306
N3:C4: 1.365
C4:C5: 1.368
C5-C6: 1.407
C6#C7: 1.209
C7-C8: 1.461
C8-O9: 1.431
O9-C10: 1.356
C10-F11: 1.323
C10-F12: 1.332
C10-F13: 1.324
C8-O14: 1.404
O14-C15: 1.414
C15-S16: 1.802
S16-C17: 1.822
C17-C18: 1.535
C18-C19: 1.527
C19-O20: 1.413
C17-C21: 1.531
C21-O22: 1.415
C5:S23: 1.743
S23:C2: 1.734
C21-C8: 1.544
N1-H24: 1.006
N1-H25: 1.004
C4-H26: 1.079
C15-H27: 1.085
C15-H28: 1.091
C17-H29: 1.093
C18-H30: 1.089
C18-H31: 1.092
C19-H32: 1.096
C19-H33: 1.089
O20-H34: 0.964
C21-H35: 1.093
O22-H36: 0.962

angle: value (degrees)
N1-C2-N3: 122.6
N1-C2-S23: 121.1
N3-C2-S23: 116.3
C2-N3-C4: 109.6
N3-C4-C5: 116.7
C4-C5-C6: 127.7
C4-C5-S23: 109.2
C6-C5-S23: 123.1
C5-C6-C7: 179.0
C6-C7-C8: 177.3
C7-C8-O9: 112.9
C7-C8-O14: 112.6
C7-C8-C21: 112.7
O9-C8-O14: 105.0

Nc1ncc(C#C[C@@]2(OC(F)(F)F)OCS[C@H](CCO)[C@@H]2O)s1

bond: length (Å)
N1-C2: 1.371
C2:N3: 1.303
N3:C4: 1.368
C4:C5: 1.366
C5-C6: 1.409
C6#C7: 1.209
C7-C8: 1.471
C8-O9: 1.413
O9-C10: 1.353
C10-F11: 1.331
C10-F12: 1.328
C10-F13: 1.324
C8-O14: 1.409
O14-C15: 1.414
C15-S16: 1.806
S16-C17: 1.823
C17-C18: 1.522
C18-C19: 1.513
C19-O20: 1.423
C17-C21: 1.531
C21-O22: 1.397
C5:S23: 1.741
S23:C2: 1.736
C21-C8: 1.548
N1-H24: 1.007
N1-H25: 1.005
C4-H26: 1.078
C15-H27: 1.085
C15-H28: 1.091
C17-H29: 1.090
C18-H30: 1.092
C18-H31: 1.090
C19-H32: 1.093
C19-H33: 1.093
O20-H34: 0.958
C21-H35: 1.091
O22-H36: 0.965

angle: value (degrees)
N1-C2-N3: 123.1
N1-C2-S23: 121.2
N3-C2-S23: 115.6
C2-N3-C4: 110.1
N3-C4-C5: 116.6
C4-C5-C6: 129.1
C4-C5-S23: 109.1
C6-C5-S23: 121.8
C5-C6-C7: 179.1
C6-C7-C8: 175.3
C7-C8-O9: 111.5
C7-C8-O14: 112.6
C7-C8-C21: 109.7
O9-C8-O14: 107.0

Nc1ncc(C(=O)[C@@H]2CCCN[C@@H]2C(F)(F)F)o1

bond: length (Å)
N1-C2: 1.357
C2:N3: 1.302
N3:C4: 1.379
C4:C5: 1.360
C5-C6: 1.457
C6=O7: 1.215
C6-C8: 1.526
C8-C9: 1.537
C9-C10: 1.525
C10-C11: 1.517
C11-N12: 1.461
N12-C13: 1.446
C13-C14: 1.515
C14-F15: 1.330
C14-F16: 1.340
C14-F17: 1.343
C5:O18: 1.384
O18:C2: 1.337
C13-C8: 1.538
N1-H19: 1.004
N1-H20: 1.004
C4-H21: 1.075
C8-H22: 1.090
C9-H23: 1.090
C9-H24: 1.094
C10-H25: 1.091
C10-H26: 1.087
C11-H27: 1.102
C11-H28: 1.088
N12-H29: 1.011
C13-H30: 1.104

angle: value (degrees)
N1-C2-N3: 127.2
N1-C2-O18: 116.9
N3-C2-O18: 115.9
C2-N3-C4: 103.0
N3-C4-C5: 110.4
C4-C5-C6: 135.6
C4-C5-O18: 106.7
C6-C5-O18: 117.8
C5-C6-O7: 121.2
C5-C6-C8: 115.7
O7-C6-C8: 123.1
C6-C8-C9: 110.6
C6-C8-C13: 114.8
C9-C8-C13: 108.1